Conformers (computed, isolated molecules, atoms numbered as in the SMILES, hydrogens last, ±0.1 kcal/mol):

Cc1ccc2c([C@@H](C)Cc3ccccc3)cc(C)cc2c1:

| conformer | shape | energy above the lowest (kcal/mol) |
| --- | --- | --- |
| 1 | C5-C6-C7-C8 160°; C6-C7-C9-C10 -62°; C7-C9-C10-C11 83° | 0.00 |
| 2 | C5-C6-C7-C8 142°; C6-C7-C9-C10 63°; C7-C9-C10-C11 -88° | 0.14 |
| 3 | C5-C6-C7-C8 158°; C6-C7-C9-C10 172°; C7-C9-C10-C11 -73° | 0.56 |

Cc1ccc2c(CS[C@@H]3CC[C@@H]4OCC[C@@H]43)n[nH]c2n1:

| conformer | shape | energy above the lowest (kcal/mol) |
| --- | --- | --- |
| 1 | C5-C6-C7-S8 -64°; C6-C7-S8-C9 -58°; C7-S8-C9-C10 -151° | 0.00 |
| 2 | C5-C6-C7-S8 59°; C6-C7-S8-C9 55°; C7-S8-C9-C10 -179° | 0.30 |
| 3 | C5-C6-C7-S8 60°; C6-C7-S8-C9 61°; C7-S8-C9-C10 -87° | 1.03 |
| 4 | C5-C6-C7-S8 60°; C6-C7-S8-C9 54°; C7-S8-C9-C10 -173° | 1.45 |
| 5 | C5-C6-C7-S8 63°; C6-C7-S8-C9 57°; C7-S8-C9-C10 -171° | 1.46 |

Cc1ccc2c(CS[C@@H]3CC[C@H]4OCC[C@H]43)n[nH]c2n1:

| conformer | shape | energy above the lowest (kcal/mol) |
| --- | --- | --- |
| 1 | C5-C6-C7-S8 58°; C6-C7-S8-C9 50°; C7-S8-C9-C10 179° | 0.00 |
| 2 | C5-C6-C7-S8 67°; C6-C7-S8-C9 59°; C7-S8-C9-C10 -90° | 1.18 |
| 3 | C5-C6-C7-S8 68°; C6-C7-S8-C9 60°; C7-S8-C9-C10 -91° | 1.19 |
| 4 | C5-C6-C7-S8 -61°; C6-C7-S8-C9 -53°; C7-S8-C9-C10 -64° | 1.25 |
| 5 | C5-C6-C7-S8 54°; C6-C7-S8-C9 60°; C7-S8-C9-C10 -166° | 1.74 |